Geometry of C=C(CO/C=C\c1ccc(F)cc1)C1CCC1, C15H17FO (computed, gas phase, Å, at the energy minimum)

Rotational constants (GHz): 0.840, 0.208, 0.184

34
C15H17FO
H -3.296 0.934 -2.645
H -0.452 1.211 -5.812
H 0.961 2.119 2.330
C -0.658 1.206 -4.752
H 1.375 1.457 -4.149
H -1.216 -3.673 2.900
C 1.214 1.484 -1.518
H 2.149 1.607 0.369
H -1.480 1.185 -0.972
C 1.219 1.505 -0.178
H -1.915 -1.154 1.539
C -2.268 1.049 -2.954
H 0.396 -1.227 0.677
C 2.130 -0.063 3.054
F -2.947 0.927 -5.201
H 2.189 1.593 -1.974
C 0.358 1.277 1.982
H 1.447 -3.226 1.725
H -1.300 -1.195 3.209
H -0.987 -3.448 1.155
O 0.098 1.410 0.582
C -0.780 -3.030 2.139
C 1.022 -0.029 2.311
C -1.245 1.189 -2.024
C 0.087 1.338 -2.436
H -0.625 1.334 2.448
H 2.600 -0.997 3.325
H 2.591 0.849 3.411
H 0.999 -2.616 3.333
C 0.710 -2.652 2.283
C -1.956 1.060 -4.301
C -1.122 -1.526 2.185
C 0.354 1.343 -3.811
C 0.346 -1.244 1.769